Computed electron affinities of radicals (isolated molecules, 298.15 K, ±0.02 eV)

radical: anion | electron affinity (eV)
CC#CC1C=C1C([NH])=O: CC#CC1C=C1C([NH-])=O | 3.204
[CH2]S(=O)C1=CC1C#CC: [CH2-]S(=O)C1=CC1C#CC | 2.068
[CH2]C(=O)C1=CC1: [CH2-]C(=O)C1=CC1 | 2.143